Conformers, calculated (isolated molecules, atoms numbered as in the SMILES, hydrogens last, machine-learned potential, ±0.4 kJ/mol)

C[Si](C)(C)[C@@H]1CCCC[C@@H]1N:

{"conformer": "1", "shape": "C1-Si2-C5-C6 44°; C9-C10-N11-H31 -62°; Si2 on C5 equatorial; N11 on C10 axial", "relative_energy_kj_per_mol": 0.00}
{"conformer": "2", "shape": "C1-Si2-C5-C6 89°; C9-C10-N11-H31 175°; Si2 on C5 axial; N11 on C10 equatorial", "relative_energy_kj_per_mol": 3.33}
{"conformer": "3", "shape": "C1-Si2-C5-C6 -73°; C9-C10-N11-H31 173°; Si2 on C5 equatorial; N11 on C10 axial", "relative_energy_kj_per_mol": 3.94}
{"conformer": "4", "shape": "C1-Si2-C5-C6 89°; C9-C10-N11-H31 -59°; Si2 on C5 axial; N11 on C10 equatorial", "relative_energy_kj_per_mol": 10.78}
{"conformer": "5", "shape": "C1-Si2-C5-C6 -69°; C9-C10-N11-H31 57°", "relative_energy_kj_per_mol": 22.76}

CC(C)(N)CCc1ccccc1:

{"conformer": "1", "shape": "C1-C2-N4-H19 -173°; C1-C2-C5-C6 -57°; C2-C5-C6-C7 -176°; C5-C6-C7-C8 89°", "relative_energy_kj_per_mol": 0.00}
{"conformer": "2", "shape": "C1-C2-N4-H19 52°; C1-C2-C5-C6 -64°; C2-C5-C6-C7 -179°; C5-C6-C7-C8 -93°", "relative_energy_kj_per_mol": 1.01}
{"conformer": "3", "shape": "C1-C2-N4-H19 179°; C1-C2-C5-C6 62°; C2-C5-C6-C7 180°; C5-C6-C7-C8 89°", "relative_energy_kj_per_mol": 1.35}
{"conformer": "4", "shape": "C1-C2-N4-H19 -63°; C1-C2-C5-C6 62°; C2-C5-C6-C7 -179°; C5-C6-C7-C8 -95°", "relative_energy_kj_per_mol": 1.89}
{"conformer": "5", "shape": "C1-C2-N4-H19 -179°; C1-C2-C5-C6 -53°; C2-C5-C6-C7 -67°; C5-C6-C7-C8 118°", "relative_energy_kj_per_mol": 2.94}

COC(=O)CC(=O)NCCO:

{"conformer": "1", "shape": "C1-O2-C3-O4 1°; O2-C3-C5-C6 -156°; C3-C5-C6-O7 164°; C5-C6-N8-C9 -174°; C6-N8-C9-C10 -67°; hydrogen bond N8-H···O4 1.93 Å; hydrogen bond O11-H···O7 1.86 Å", "relative_energy_kj_per_mol": 0.00}
{"conformer": "2", "shape": "C1-O2-C3-O4 0°; O2-C3-C5-C6 -147°; C3-C5-C6-O7 96°; C5-C6-N8-C9 160°; C6-N8-C9-C10 -74°; hydrogen bond O11-H···O4 2.05 Å", "relative_energy_kj_per_mol": 2.78}
{"conformer": "3", "shape": "C1-O2-C3-O4 1°; O2-C3-C5-C6 -144°; C3-C5-C6-O7 153°; C5-C6-N8-C9 177°; C6-N8-C9-C10 85°; hydrogen bond N8-H···O4 1.98 Å", "relative_energy_kj_per_mol": 6.70}
{"conformer": "4", "shape": "C1-O2-C3-O4 -1°; O2-C3-C5-C6 154°; C3-C5-C6-O7 -160°; C5-C6-N8-C9 -178°; C6-N8-C9-C10 -85°; hydrogen bond N8-H···O4 1.95 Å", "relative_energy_kj_per_mol": 6.74}
{"conformer": "5", "shape": "C1-O2-C3-O4 0°; O2-C3-C5-C6 -154°; C3-C5-C6-O7 103°; C5-C6-N8-C9 162°; C6-N8-C9-C10 -109°; hydrogen bond O11-H···O4 2.05 Å", "relative_energy_kj_per_mol": 10.51}

CP(C)c1c(F)nnc2snnc12:

{"conformer": "1", "shape": "C1-P2-C4-C5 53°", "relative_energy_kj_per_mol": 0.00}
{"conformer": "2", "shape": "C1-P2-C4-C5 129°", "relative_energy_kj_per_mol": 5.19}
{"conformer": "3", "shape": "C1-P2-C4-C5 51°", "relative_energy_kj_per_mol": 8.54}